Distorted molecules: calculated positions (Å) and forces (eV/Å, ±0.009); atoms in the order of the SMILES, hydrogens last

## C=C/C=C(/Cc1ccccc1)C(=O)C(=O)O

Energy above the relaxed shape: 9.678 eV

Positions:
C1 -2.448 -0.543 2.809
C2 -1.207 -0.972 2.227
C3 -0.631 -0.544 1.059
C4 0.595 -0.915 0.427
C5 1.054 -0.427 -0.829
C6 0.382 0.868 -1.291
C7 -0.825 0.554 -2.141
C8 -1.598 1.748 -2.606
C9 -1.307 2.951 -1.952
C10 -0.381 3.186 -1.154
C11 0.373 2.160 -0.954
C12 1.558 -1.953 1.271
O13 1.772 -1.889 2.481
C14 2.485 -2.817 0.400
O15 2.412 -2.833 -0.663
O16 3.208 -3.435 1.270
H17 -2.857 -0.998 3.518
H18 -2.873 0.114 2.187
H19 -0.651 -1.913 2.950
H20 -1.268 0.079 0.656
H21 1.025 -1.350 -1.535
H22 1.990 0.059 -0.717
H23 -0.976 -0.257 -2.695
H24 -2.280 1.837 -3.458
H25 -1.903 3.916 -2.558
H26 -0.082 4.156 -0.620
H27 1.258 2.157 -0.044
H28 3.155 -3.076 1.967

Forces:
C1 8.261 0.498 -6.919
C2 -1.397 -4.325 7.211
C3 5.428 -2.664 -0.793
C4 -2.480 -1.674 5.942
C5 0.397 1.321 -2.259
C6 -6.983 -4.308 -4.164
C7 0.731 7.285 0.451
C8 2.040 -2.219 1.622
C9 -9.244 2.960 -9.236
C10 3.903 6.081 5.146
C11 9.242 -4.251 7.471
C12 -1.414 3.604 -0.153
O13 -0.890 -0.027 -1.567
C14 -1.731 2.066 16.475
O15 -0.028 -1.440 -17.118
O16 4.326 -10.042 -14.907
H17 -3.213 -3.413 5.939
H18 -2.319 2.663 -1.542
H19 -1.450 2.935 -2.417
H20 -2.559 3.531 -3.045
H21 0.336 2.332 0.477
H22 2.144 -0.971 0.163
H23 -0.406 -3.790 -1.593
H24 0.137 -0.796 0.570
H25 1.433 -2.539 2.269
H26 -0.931 -1.414 -1.208
H27 -1.953 1.089 -2.247
H28 -1.375 7.508 15.435

Bond to hydrogen, length, relaxed length, force on H away from its neighbour:
C1–H17 0.936 1.079 7.558
C1–H18 1.000 1.082 3.696
C2–H19 1.310 1.079 -4.056
C3–H20 0.978 1.086 5.171
C5–H21 1.162 1.088 -2.150
C5–H22 1.061 1.093 1.464
C7–H23 0.994 1.083 4.043
C8–H24 1.095 1.080 -0.594
C9–H25 1.286 1.080 -3.639
C10–H26 1.147 1.082 -2.001
C11–H27 1.269 1.083 -2.975
O16–H28 0.786 0.973 17.213

## COC(=O)[SiH2]CF

Energy above the relaxed shape: 0.664 eV

Positions:
C1 2.444 -0.901 0.956
O2 1.387 -0.994 -0.001
C3 0.407 -0.077 0.270
O4 0.363 0.715 1.165
Si5 -1.004 -0.103 -0.960
C6 -2.182 1.219 -0.424
F7 -3.330 1.195 -1.249
H8 3.031 0.075 0.874
H9 3.224 -1.720 0.644
H10 2.168 -1.152 1.908
H11 -1.540 -1.519 -0.877
H12 -0.425 0.159 -2.356
H13 -1.747 2.143 -0.420
H14 -2.619 0.938 0.514

Forces:
C1 4.179 -0.618 -3.304
O2 -0.296 1.152 1.189
C3 -0.408 -0.684 -1.495
O4 0.857 0.307 1.146
Si5 0.407 -1.349 -1.613
C6 -2.057 -2.774 -0.295
F7 0.372 0.330 -0.488
H8 -1.222 -1.126 0.313
H9 -1.544 1.454 0.395
H10 -1.054 -0.121 2.379
H11 -0.020 0.783 -0.153
H12 -0.466 -0.150 0.841
H13 0.855 2.557 0.114
H14 0.398 0.239 0.971

Bond to hydrogen, length, relaxed length, force on H away from its neighbour:
C1–H8 1.142 1.087 -1.613
C1–H9 1.173 1.083 -2.147
C1–H10 1.022 1.086 2.529
Si5–H11 1.516 1.471 -0.732
Si5–H12 1.534 1.473 -0.967
C6–H13 1.021 1.089 2.678
C6–H14 1.072 1.089 0.625

## CCCC(=O)OCCc1ccccc1

Energy above the relaxed shape: 0.672 eV

Positions:
C1 0.489 -0.330 4.403
C2 -1.000 -0.161 4.302
C3 -1.565 -0.815 3.048
C4 -1.141 -0.135 1.787
O5 -0.695 1.027 1.725
O6 -1.387 -0.920 0.686
C7 -1.034 -0.332 -0.573
C8 0.424 -0.501 -0.823
C9 0.750 0.065 -2.237
C10 0.980 1.444 -2.382
C11 1.245 1.990 -3.603
C12 1.258 1.130 -4.756
C13 1.082 -0.231 -4.613
C14 0.806 -0.775 -3.367
H15 0.871 0.146 5.320
H16 0.761 -1.403 4.454
H17 0.954 0.103 3.554
H18 -1.291 0.938 4.257
H19 -1.530 -0.588 5.139
H20 -2.715 -0.774 3.112
H21 -1.352 -1.839 2.998
H22 -1.695 -0.931 -1.334
H23 -1.395 0.664 -0.587
H24 1.004 0.047 -0.103
H25 0.700 -1.552 -0.796
H26 0.979 2.071 -1.507
H27 1.416 2.986 -3.736
H28 1.452 1.509 -5.717
H29 1.102 -0.934 -5.463
H30 0.624 -1.839 -3.183

Forces:
C1 0.075 -0.684 1.366
C2 -0.886 1.315 -0.655
C3 -2.045 1.391 0.551
C4 0.348 2.102 -1.103
O5 -0.931 -2.839 -0.072
O6 0.266 0.675 1.382
C7 -1.902 -2.260 -0.989
C8 0.570 0.491 -2.159
C9 0.024 -0.543 0.487
C10 -0.069 -0.648 0.656
C11 -0.441 -3.264 -1.991
C12 0.140 0.460 1.817
C13 -0.372 -0.989 -0.468
C14 -0.199 0.346 1.621
H15 -0.023 -0.142 -0.423
H16 -0.117 0.480 -0.063
H17 0.596 0.418 -0.696
H18 0.497 -1.269 0.151
H19 0.012 -0.117 0.418
H20 1.557 0.088 -0.375
H21 0.512 -1.547 -0.135
H22 1.429 1.036 1.244
H23 0.048 1.124 -0.073
H24 0.168 0.170 0.430
H25 -0.060 -0.064 0.119
H26 -0.073 0.103 0.240
H27 0.419 2.512 -0.206
H28 0.208 0.617 -0.951
H29 0.095 0.715 0.308
H30 0.151 0.325 -0.432

Bond to hydrogen, length, relaxed length, force on H away from its neighbour:
C1–H15 1.102 1.088 -0.421
C1–H16 1.108 1.091 -0.496
C1–H17 1.060 1.090 0.989
C2–H18 1.138 1.090 -1.359
C2–H19 1.079 1.092 0.365
C3–H20 1.153 1.093 -1.571
C3–H21 1.047 1.090 1.623
C7–H22 1.173 1.087 -2.142
C7–H23 1.059 1.089 1.041
C8–H24 1.075 1.089 0.465
C8–H25 1.087 1.091 0.050
C10–H26 1.076 1.083 0.255
C11–H27 1.019 1.081 2.552
C12–H28 1.051 1.080 1.130
C13–H29 1.103 1.080 -0.691
C14–H30 1.095 1.083 -0.413

## CC(C)c1ncccc1S(C)(=O)=O

Energy above the relaxed shape: 6.198 eV

Positions:
C1 2.207 0.817 1.156
C2 1.183 0.808 -0.007
C3 1.121 2.107 -0.647
C4 -0.249 0.376 0.586
N5 -0.750 1.185 1.263
C6 -1.811 0.881 1.866
C7 -2.623 -0.420 1.694
C8 -1.987 -1.221 0.906
C9 -0.778 -0.891 0.206
S10 0.023 -2.054 -0.764
C11 -0.137 -1.505 -2.405
O12 -0.719 -3.231 -0.806
O13 1.477 -2.197 -0.477
H14 1.813 1.636 1.903
H15 2.423 0.038 1.510
H16 3.185 1.181 0.842
H17 1.462 0.120 -0.843
H18 0.747 3.041 0.002
H19 0.266 2.205 -1.520
H20 1.942 2.472 -0.964
H21 -2.399 1.688 2.443
H22 -3.469 -0.537 2.101
H23 -2.527 -2.182 0.538
H24 0.327 -2.268 -3.133
H25 0.411 -0.438 -2.514
H26 -1.020 -1.294 -2.690

Forces:
C1 -3.361 12.817 -4.545
C2 -0.428 -2.206 0.536
C3 -9.074 2.805 0.800
C4 9.124 -8.899 -10.088
N5 -3.546 8.512 6.608
C6 -8.038 -1.002 3.046
C7 7.741 7.165 -0.215
C8 0.665 -5.705 -5.353
C9 -1.016 1.597 2.884
S10 4.793 -0.050 -1.259
C11 8.288 1.585 -0.368
O12 -2.203 -2.769 0.974
O13 -3.042 0.918 -0.061
H14 0.763 -1.863 -1.047
H15 2.090 -11.502 5.514
H16 -0.112 0.483 -0.506
H17 0.059 0.154 1.193
H18 0.571 -2.265 -0.571
H19 2.215 -0.628 1.756
H20 5.999 1.884 -2.673
H21 1.339 -1.138 -0.685
H22 -6.079 -0.898 3.095
H23 1.224 1.391 0.863
H24 -0.493 1.144 1.511
H25 -0.765 -2.491 0.122
H26 -6.720 0.960 -1.530

Bond to hydrogen, length, relaxed length, force on H away from its neighbour:
C1–H14 1.176 1.089 -2.217
C1–H15 0.883 1.089 12.876
C1–H16 1.090 1.090 0.207
C2–H17 1.118 1.088 -0.972
C3–H18 1.197 1.087 -2.255
C3–H19 1.226 1.091 -2.846
C3–H20 0.953 1.090 6.780
C6–H21 1.153 1.082 -1.822
C7–H22 0.946 1.079 6.879
C8–H23 1.162 1.081 -1.992
C11–H24 1.152 1.089 -1.911
C11–H25 1.204 1.085 -2.566
C11–H26 0.952 1.087 6.907